**Computed conformers (isolated molecules, atoms numbered as in the SMILES, hydrogens last, ±0.4 kJ/mol)**

Cc1ccc(SC[C@H]2CCCS2)cc1OC(F)(F)F

conformer	shape	relative energy (kJ/mol)
1	C4-C5-S6-C7 -136°; C5-S6-C7-C8 62°; S6-C7-C8-C9 68°; C13-C14-O15-C16 -80°; C14-O15-C16-F17 -176°	0.0
2	C4-C5-S6-C7 59°; C5-S6-C7-C8 65°; S6-C7-C8-C9 68°; C13-C14-O15-C16 -79°; C14-O15-C16-F17 65°	0.7
3	C4-C5-S6-C7 -129°; C5-S6-C7-C8 60°; S6-C7-C8-C9 63°; C13-C14-O15-C16 -80°; C14-O15-C16-F17 -57°	1.2
4	C4-C5-S6-C7 -124°; C5-S6-C7-C8 64°; S6-C7-C8-C9 63°; C13-C14-O15-C16 -80°; C14-O15-C16-F17 64°	1.2
5	C4-C5-S6-C7 -123°; C5-S6-C7-C8 63°; S6-C7-C8-C9 68°; C13-C14-O15-C16 -5°; C14-O15-C16-F17 -178°	2.1

CC(C)CCCCC(N)=O

conformer	shape	relative energy (kJ/mol)
1	C1-C2-C4-C5 -53°; C2-C4-C5-C6 -59°; C4-C5-C6-C7 179°; C5-C6-C7-C8 -69°; C6-C7-C8-N9 154°	0.0
2	C1-C2-C4-C5 -63°; C2-C4-C5-C6 -175°; C4-C5-C6-C7 179°; C5-C6-C7-C8 -68°; C6-C7-C8-N9 148°	1.2
3	C1-C2-C4-C5 -58°; C2-C4-C5-C6 -58°; C4-C5-C6-C7 -172°; C5-C6-C7-C8 69°; C6-C7-C8-N9 -148°	2.6
4	C1-C2-C4-C5 -175°; C2-C4-C5-C6 171°; C4-C5-C6-C7 61°; C5-C6-C7-C8 63°; C6-C7-C8-N9 -141°	3.0
5	C1-C2-C4-C5 175°; C2-C4-C5-C6 -175°; C4-C5-C6-C7 180°; C5-C6-C7-C8 179°; C6-C7-C8-N9 -179°	3.7

COC(=O)CC(=O)N(C)CB(O)O

conformer	shape	relative energy (kJ/mol)
1	C1-O2-C3-O4 1°; O2-C3-C5-C6 176°; C3-C5-C6-O7 -110°; C5-C6-N8-C9 -4°; C6-N8-C10-B11 -73°; hydrogen bond O13-H···O7 1.80 Å	0.0
2	C1-O2-C3-O4 -5°; O2-C3-C5-C6 -83°; C3-C5-C6-O7 -2°; C5-C6-N8-C9 -4°; C6-N8-C10-B11 -35°	15.6
3	C1-O2-C3-O4 6°; O2-C3-C5-C6 77°; C3-C5-C6-O7 10°; C5-C6-N8-C9 -8°; C6-N8-C10-B11 75°; hydrogen bond O13-H···O7 1.88 Å	20.0
4	C1-O2-C3-O4 -2°; O2-C3-C5-C6 -48°; C3-C5-C6-O7 -62°; C5-C6-N8-C9 -174°; C6-N8-C10-B11 -99°	28.1